**Reaction energies, computed (gas phase, 298.15 K, from a machine-learned potential, ±0.8 kcal/mol)**

reaction	heat of reaction (kcal/mol)
O=C(Cc1ccc(Cl)c(Cl)c1)ON=CCCl + Cl = O=C(Cc1ccc(Cl)cc1)ON=CCCl + ClCl	27.3
O=C(Cc1ccc(Cl)cc1[N+](=O)[O-])ON=CCCl + O = O=C(Cc1ccc(Cl)cc1)ON=CCCl + O[N+](=O)[O-]	27.4
O=C(CC(Cc1ccccc1)C(=O)NCF)OCCl + Cl = COC(=O)CC(Cc1ccccc1)C(=O)NCF + ClCl	26.9
CC(=O)NCF + COC(=O)CCCc1ccccc1 = COC(=O)CC(Cc1ccccc1)C(=O)NCF + C	-5.5
COC(C)NCC(F)F = COC(C)=NCC(F)F + [H][H]	12.7
COC(C)=NCC(F)(F)Cl + Cl = COC(C)=NCC(F)F + ClCl	29.5
C#C + CC1CC(C(F)(F)F)CO1 = C#CC1CC(C(F)(F)F)CO1 + C	-2.6
C#CC1CC(C)CO1 + FC(F)F = C#CC1CC(C(F)(F)F)CO1 + C	-8.9